Computed tautomeric equilibria (isolated molecules, 298.15 K, from a machine-learned potential, ±0.5 kcal/mol)

tautomer A: tautomer B; ΔH (A to B) (kcal/mol); ΔG (A to B) (kcal/mol); B at equilibrium (%)
N=C(O)c1oc(CN)cc1F: NCc1cc(F)c(C(N)=O)o1; -12.3; -13.1; >99
C#CCC=C(O)OOC: C#CCCC(=O)OOC; -23.0; -22.9; >99
C=Cc1cccc(N=C(O)Cc2ccccc2)c1: C=Cc1cccc(NC(=O)Cc2ccccc2)c1; -12.8; -13.0; >99
C=Cc1cccc(NC(O)=Cc2ccccc2)c1: C=Cc1cccc(NC(=O)Cc2ccccc2)c1; -21.1; -21.4; >99
N#Cc1ccc(C(O)C=C(O)CF)cc1: N#Cc1ccc(C(O)CC(=O)CF)cc1; -9.6; -10.1; >99
N#Cc1ccc(C(O)CC(O)=CF)cc1: N#Cc1ccc(C(O)CC(=O)CF)cc1; -9.9; -10.4; >99
O=[N+]([O-])CN=C(O)NC[N+](=O)[O-]: O=C(NC[N+](=O)[O-])NC[N+](=O)[O-]; -13.7; -14.2; >99
[O-][N+](O)=CN=C(O)NC=[N+]([O-])O: O=C(NC[N+](=O)[O-])NC[N+](=O)[O-]; -30.3; -30.4; >99
O=[N+]([O-])CNC(O)=NC=[N+]([O-])O: O=C(NC[N+](=O)[O-])NC[N+](=O)[O-]; -16.7; -17.0; >99
O=[N+]([O-])CN=C(O)NC=[N+]([O-])O: O=C(NC[N+](=O)[O-])NC[N+](=O)[O-]; -24.5; -24.5; >99
CC(O)=C1C=CC2=CNCC(S)=C2C=C1[NH+]([O-])O: CC(=O)C1CCc2cncc(S)c2CC1[N+](=O)[O-]; -58.4; -57.9; >99
CC(O)=C1CC=C2C=NCC(S)=C2C=C1[NH+]([O-])O: CC(=O)C1CCc2cncc(S)c2CC1[N+](=O)[O-]; -56.1; -55.6; >99
C=C(O)C1CCc2cncc(S)c2CC1[N+](=O)[O-]: CC(=O)C1CCc2cncc(S)c2CC1[N+](=O)[O-]; -11.4; -11.5; >99
C=C(O)C1CCc2cncc(S)c2CC1=[N+]([O-])O: CC(=O)C1CCc2cncc(S)c2CC1[N+](=O)[O-]; -21.5; -22.3; >99
COC(N=C(O)c1ccccc1)C1CC1: COC(NC(=O)c1ccccc1)C1CC1; -10.8; -11.4; >99
N#CC1=CC(C(=O)O)OC1=C1CC1: N#Cc1cc(C(=O)O)oc1C1CC1; -29.7; -29.2; >99
N#Cc1cc(=C(O)O)oc1=C1CC1: N#Cc1cc(C(=O)O)oc1C1CC1; -45.0; -43.6; >99
S=C1CC=C(c2ccco2)O1: Sc1ccc(-c2ccco2)o1; -2.6; -3.0; >99
CP(C)C=C(O)C(O)=CCCl: CP(C)CC(=O)C(=O)CCCl; -12.6; -12.4; >99
CP(C)CC(=O)C(O)=CCCl: CP(C)CC(=O)C(=O)CCCl; -2.4; -2.0; 97
CP(C)C=C(O)C(=O)CCCl: CP(C)CC(=O)C(=O)CCCl; -3.1; -3.1; >99
CC(O)=NCOC(O)=C(C)O: CC(=O)NCOC(=O)C(C)O; -38.8; -39.8; >99
C=C(O)NCOC(O)C(=C)O: CC(=O)NCOC(=O)C(C)O; -50.3; -51.0; >99
C=C(O)NCOC(=O)C(C)O: CC(=O)NCOC(=O)C(C)O; -24.7; -26.1; >99
C=C(O)C(O)OCNC(C)=O: CC(=O)NCOC(=O)C(C)O; -24.9; -25.7; >99
C=C(O)NC=NOC(=C)O: CC(=O)NC=NOC(C)=O; -42.5; -43.9; >99
C=C(O)N=CNOC(=C)O: CC(=O)NC=NOC(C)=O; -50.0; -52.6; >99
C=C(O)N=CNOC(C)=O: CC(=O)NC=NOC(C)=O; -26.8; -28.3; >99
CC(=O)ON=CN=C(C)O: CC(=O)NC=NOC(C)=O; -6.9; -7.9; >99